A distorted molecule: computed positions (Å), relaxed positions (Å), forces (meV/Å, ±9) and work on the way back, half of force times distance (meV); atoms in the order of the SMILES, hydrogens last

**C=C(C)C[C@H](C=O)c1ccncc1**

| atom | x (Å) | y (Å) | z (Å) | x0 (Å) | y0 (Å) | z0 (Å) | Fx (meV/Å) | Fy (meV/Å) | Fz (meV/Å) | work (meV) |
| --- | --- | --- | --- | --- | --- | --- | --- | --- | --- | --- |
| C1 | -1.342 | 0.728 | -2.034 | -1.347 | 0.721 | -2.049 | -439 | -1594 | -2484 | 25 |
| C2 | -0.890 | 1.415 | -1.016 | -0.895 | 1.407 | -0.998 | 194 | 608 | 1816 | 13 |
| C3 | -1.821 | 2.192 | -0.109 | -1.814 | 2.193 | -0.107 | 1017 | 863 | -227 | 4 |
| C4 | 0.560 | 1.417 | -0.622 | 0.565 | 1.426 | -0.646 | 675 | 727 | -956 | 16 |
| C5 | 0.871 | 0.685 | 0.682 | 0.872 | 0.684 | 0.660 | 833 | 148 | -1034 | 12 |
| C6 | 2.336 | 0.785 | 1.055 | 2.335 | 0.802 | 1.036 | 2467 | 2111 | -1761 | 33 |
| O7 | 3.192 | 1.434 | 0.388 | 3.161 | 1.383 | 0.379 | -2565 | -1987 | 1919 | 82 |
| C8 | 0.500 | -0.753 | 0.594 | 0.497 | -0.776 | 0.589 | -1003 | -48 | 1043 | -1 |
| C9 | -0.569 | -1.298 | 1.334 | -0.571 | -1.297 | 1.308 | 30 | 219 | -446 | 6 |
| C10 | -0.902 | -2.627 | 1.169 | -0.890 | -2.643 | 1.169 | 870 | 249 | 68 | 3 |
| N11 | -0.199 | -3.470 | 0.407 | -0.222 | -3.486 | 0.381 | 331 | -606 | -921 | 13 |
| C12 | 0.818 | -2.998 | -0.319 | 0.810 | -2.980 | -0.302 | -957 | 3131 | 1775 | 47 |
| C13 | 1.188 | -1.586 | -0.224 | 1.204 | -1.650 | -0.233 | 464 | -3423 | -1267 | 119 |
| H14 | -2.421 | 0.712 | -2.319 | -2.398 | 0.707 | -2.301 | 1025 | 52 | 337 | 15 |
| H15 | -0.648 | 0.124 | -2.700 | -0.674 | 0.161 | -2.682 | -952 | 861 | 959 | 37 |
| H16 | -2.826 | 2.152 | -0.490 | -2.840 | 2.149 | -0.464 | -409 | 78 | 7 | 3 |
| H17 | -1.796 | 1.836 | 0.919 | -1.798 | 1.811 | 0.917 | -73 | -223 | 28 | 3 |
| H18 | -1.475 | 3.257 | -0.050 | -1.504 | 3.238 | -0.061 | -398 | -744 | -145 | 14 |
| H19 | 0.927 | 2.458 | -0.560 | 0.915 | 2.456 | -0.539 | -249 | -287 | 306 | 5 |
| H20 | 1.170 | 1.021 | -1.445 | 1.150 | 0.978 | -1.448 | -188 | -270 | 264 | 7 |
| H21 | 0.331 | 1.170 | 1.452 | 0.314 | 1.132 | 1.489 | -627 | 325 | 1106 | 20 |
| H22 | 2.650 | 0.276 | 1.984 | 2.616 | 0.295 | 1.976 | -102 | 10 | -203 | 3 |
| H23 | -1.165 | -0.678 | 1.983 | -1.157 | -0.668 | 1.964 | -3 | 129 | 87 | 0 |
| H24 | -1.702 | -3.068 | 1.720 | -1.723 | -3.064 | 1.717 | -483 | -148 | 255 | 4 |
| H25 | 1.338 | -3.666 | -0.949 | 1.346 | -3.674 | -0.935 | 506 | -612 | -511 | 1 |
| H26 | 2.043 | -1.301 | -0.818 | 2.047 | -1.306 | -0.818 | 35 | 435 | -14 | -1 |

Sum of the work: 483 meV. Energy above the relaxed shape: 496 meV